**Reaction enthalpies from bond strengths (calculated, gas phase, 298.15 K, bond dissociation enthalpies in kJ/mol, from a machine-learned potential, ±2 kJ/mol)**

CC([SiH3])CC=O + ammonia (N) -> CC([SiH3])CN + formaldehyde (C=O); broken C-C in CC([SiH3])CC=O 339.6, N-H in ammonia (N) 448.6; formed C-N in CC([SiH3])CN 349.8, C-H in formaldehyde (C=O) 368.5; ΔH 788.2 - 718.3 = 69.9 kJ/mol

CCC(Br)CC=O + water (O) -> CCC(Br)CO + formaldehyde (C=O); broken C-C in CCC(Br)CC=O 338.7, O-H in water (O) 496.4; formed C-O in CCC(Br)CO 390.9, C-H in formaldehyde (C=O) 368.5; ΔH 835.1 - 759.4 = 75.7 kJ/mol

CCC(C)CC=O + ammonia (N) -> ethylamine (CCN) + CCCC=O; broken C-C in CCC(C)CC=O 363.3, N-H in ammonia (N) 448.6; formed C-N in ethylamine (CCN) 356.1, C-H in CCCC=O 413.5; ΔH 811.9 - 769.6 = 42.3 kJ/mol

CCC(CC=O)C(N)=O + hydrogen peroxide (OO) -> CCC(O)CC=O + NC(=O)O; broken C-C in CCC(CC=O)C(N)=O 368.7, O-O in hydrogen peroxide (OO) 209.5; formed C-O in CCC(O)CC=O 408.5, C-O in NC(=O)O 457.1; ΔH 578.2 - 865.6 = -287.4 kJ/mol

CCC(CC=O)S(C)=O + hydrogen bromide (Br) -> CCC(Br)S(C)=O + acetaldehyde (CC=O); broken C-C in CCC(CC=O)S(C)=O 337.6, Br-H in hydrogen bromide (Br) 364.7; formed C-Br in CCC(Br)S(C)=O 287.8, C-H in acetaldehyde (CC=O) 398.6; ΔH 702.3 - 686.4 = 15.9 kJ/mol

CN(C)CC(O)CC=O + hydrogen chloride (Cl) -> CN(C)CCl + O=CCCO; broken C-C in CN(C)CC(O)CC=O 330.3, Cl-H in hydrogen chloride (Cl) 431.1; formed C-Cl in CN(C)CCl 342.6, C-H in O=CCCO 397.6; ΔH 761.4 - 740.2 = 21.2 kJ/mol